# Isomers, calculated (isolated molecules, 298.15 K)

## C15H14O3 (±0.3 kcal/mol)

isomer	ΔH relative to the lowest isomer listed (kcal/mol)
O=C1[C@H](Oc2ccccc2)CC[C@@H]1c1ccco1	0.0
O=C1[C@H](Oc2ccccc2)CC[C@H]1c1ccco1	0.0

## C7H8N2O2 (±0.5 kcal/mol)

isomer	ΔH relative to the lowest isomer listed (kcal/mol)
COc1cncc(/C=N/O)c1	47.7
COC(=O)Cc1cccnn1	19.2
COC(=O)Cc1cncnc1	0.0

## C10H19P (±0.2 kcal/mol)

isomer	ΔH relative to the lowest isomer listed (kcal/mol)
C=C(C)[C@H]1CC[C@H](P(C)C)C1	0.0
C=C(C)[C@H]1CC[C@@H](P(C)C)C1	0.1

## C11H11BrO (±0.2 kcal/mol)

isomer	ΔH relative to the lowest isomer listed (kcal/mol)
CC(=O)c1cccc(/C=C\CBr)c1	0.6
CC(=O)c1cccc(/C=C/CBr)c1	0.0

## C8H5ClN4O2 (±0.2 kcal/mol)

isomer	ΔH relative to the lowest isomer listed (kcal/mol)
C#C[C@]1([N+](=O)[O-])Cc2nncnc2[C@H]1Cl	0.0
C#C[C@]1([N+](=O)[O-])Cc2nncnc2[C@@H]1Cl	0.2

## C10H13FN4OS (±0.3 kcal/mol)

isomer	ΔH relative to the lowest isomer listed (kcal/mol)
O/N=C/[C@H]1CC[C@H](CSc2ncncn2)[C@@H]1F	0.3
O/N=C\[C@H]1CC[C@H](CSc2ncncn2)[C@H]1F	0.2
O/N=C\[C@H]1CC[C@H](CSc2ncncn2)[C@@H]1F	0.7
O/N=C/[C@H]1CC[C@H](CSc2ncncn2)[C@H]1F	0.0

## C14H13NOS (±0.3 kcal/mol)

isomer	ΔH relative to the lowest isomer listed (kcal/mol)
C#C[C@H]1Cc2ncsc2[C@@H]2[C@H]1CC[C@]2(O)C#C	2.5
C#C[C@H]1Cc2ncsc2[C@H]2[C@H]1CC[C@]2(O)C#C	2.9
C#C[C@H]1Cc2ncsc2[C@H]2[C@@H]1CC[C@]2(O)C#C	0.0
C#C[C@H]1Cc2ncsc2[C@H]2[C@@H]1CC[C@@]2(O)C#C	1.2

## C10H14ClN5O (±0.3 kcal/mol)

isomer	ΔH relative to the lowest isomer listed (kcal/mol)
NC/C(=N\[C@H]1CC[C@@H]1Cl)c1ncncc1NO	0.0
NC/C(=N/[C@H]1CC[C@@H]1Cl)c1ncncc1NO	2.5
NC/C(=N/[C@H]1CC[C@H]1Cl)c1ncncc1NO	2.5
NC/C(=N\[C@H]1CC[C@H]1Cl)c1ncncc1NO	1.8